Distorted molecules, calculated positions (Å) and forces (meV/Å, ±9). Atoms in the order of the SMILES, hydrogens last

CC(C)(C)C/C(O)=C/c1ccc(Cl)cc1

Energy above the relaxed shape: 493 meV

C1: at (0.917, 1.383, 3.701); force (-127, -1096, -1213)
C2: at (0.841, 1.215, 2.154); force (-633, -114, 792)
C3: at (2.074, 0.519, 1.655); force (1485, 663, 659)
C4: at (0.698, 2.595, 1.504); force (-270, -1254, -495)
C5: at (-0.368, 0.296, 1.854); force (-1722, 2307, 1370)
C6: at (-0.686, 0.053, 0.457); force (-472, -191, -1519)
O7: at (-1.384, 1.076, -0.127); force (202, 283, 518)
C8: at (-0.376, -1.077, -0.202); force (-452, 1280, -916)
C9: at (-0.634, -1.346, -1.632); force (-215, -1141, 969)
C10: at (-0.519, -0.427, -2.652); force (1064, 2496, 1570)
C11: at (-0.770, -0.697, -3.946); force (-1174, -2213, -2588)
C12: at (-1.212, -2.010, -4.318); force (757, 61, 2171)
Cl13: at (-1.517, -2.423, -5.942); force (-112, 41, -450)
C14: at (-1.297, -3.017, -3.307); force (355, 2062, -761)
C15: at (-1.003, -2.637, -1.991); force (-751, -1687, 130)
H16: at (1.007, 0.382, 4.165); force (-100, 572, -48)
H17: at (0.027, 1.888, 4.045); force (-188, 112, 301)
H18: at (1.793, 1.957, 3.926); force (436, 367, 354)
H19: at (2.195, -0.471, 2.104); force (62, 148, 85)
H20: at (2.042, 0.384, 0.596); force (-16, -78, -770)
H21: at (2.982, 1.149, 1.884); force (-771, -750, -167)
H22: at (-0.219, 3.077, 1.814); force (-209, 157, 19)
H23: at (0.689, 2.461, 0.413); force (3, 350, 317)
H24: at (1.539, 3.181, 1.802); force (591, 615, 74)
H25: at (-1.298, 0.792, 2.324); force (1226, -641, -629)
H26: at (-0.260, -0.624, 2.360); force (367, -1083, 539)
H27: at (-1.677, 0.815, -0.999); force (-46, -180, -285)
H28: at (0.053, -1.828, 0.381); force (659, -1167, 603)
H29: at (-0.143, 0.584, -2.379); force (-288, -717, -352)
H30: at (-0.665, 0.006, -4.756); force (95, 292, 169)
H31: at (-1.579, -4.012, -3.585); force (-113, -307, 70)
H32: at (-1.158, -3.425, -1.219); force (360, 816, -510)

CO/C(CCO)=N/COc1ccccc1

Energy above the relaxed shape: 425 meV

C1: at (-0.456, 1.697, 3.066); force (-51, -8, -27)
O2: at (0.768, 1.859, 2.350); force (3, 7, -113)
C3: at (0.684, 1.757, 1.016); force (73, 8, 99)
C4: at (2.051, 1.844, 0.401); force (7, -25, 32)
C5: at (2.888, 0.609, 0.731); force (-5, 33, 8)
O6: at (2.230, -0.596, 0.405); force (-49, 22, -43)
N7: at (-0.445, 1.588, 0.454); force (-15, -49, -93)
C8: at (-0.475, 1.469, -0.983); force (41, 518, 184)
O9: at (0.089, 0.251, -1.464); force (2387, 3579, -292)
C10: at (-0.633, -0.785, -1.383); force (-4587, -6781, 524)
C11: at (-1.834, -0.960, -0.580); force (1506, 1006, -678)
C12: at (-2.555, -2.152, -0.563); force (323, 141, -193)
C13: at (-2.147, -3.245, -1.314); force (20, -93, -52)
C14: at (-0.998, -3.147, -2.094); force (-136, 324, 244)
C15: at (-0.272, -1.966, -2.127); force (351, 1636, 415)
H16: at (-0.193, 1.800, 4.112); force (12, 3, 25)
H17: at (-1.175, 2.457, 2.769); force (12, -6, 10)
H18: at (-0.878, 0.715, 2.866); force (0, 6, 6)
H19: at (1.971, 1.948, -0.679); force (10, 11, -21)
H20: at (2.556, 2.727, 0.794); force (-13, -6, 0)
H21: at (3.845, 0.689, 0.207); force (6, -2, 0)
H22: at (3.087, 0.576, 1.801); force (-3, 1, -4)
H23: at (1.706, -0.450, -0.391); force (94, -59, 45)
H24: at (0.094, 2.255, -1.478); force (10, -9, -4)
H25: at (-1.511, 1.525, -1.310); force (15, -86, -28)
H26: at (-2.136, -0.128, 0.039); force (-160, -51, 97)
H27: at (-3.440, -2.220, 0.055); force (35, 51, -1)
H28: at (-2.712, -4.165, -1.290); force (-6, -4, 2)
H29: at (-0.667, -3.991, -2.683); force (42, 21, -18)
H30: at (0.617, -1.869, -2.734); force (77, -190, -127)

C=C(C)/C=C\N(C)CS(C)(=O)=O

Energy above the relaxed shape: 468 meV

C1: at (1.142, -1.417, 1.168); force (-397, 512, -114)
C2: at (-0.153, -1.729, 1.339); force (-638, 1714, -955)
C3: at (-0.584, -3.021, 1.910); force (-534, 2, -423)
C4: at (-1.280, -0.725, 1.013); force (2149, -3046, 1991)
C5: at (-1.336, 0.110, 0.017); force (874, 729, -2437)
N6: at (-0.569, 0.187, -1.155); force (-669, 1119, 109)
C7: at (0.147, -0.928, -1.726); force (-523, 709, 718)
C8: at (-0.424, 1.481, -1.777); force (26, -354, 947)
S9: at (1.019, 2.423, -1.163); force (-949, -3801, 2619)
C10: at (0.601, 2.722, 0.568); force (383, 1745, -1369)
O11: at (1.092, 3.607, -1.884); force (314, 2879, -1537)
O12: at (2.109, 1.491, -1.095); force (402, 87, -392)
H13: at (1.891, -2.127, 1.456); force (337, -238, 44)
H14: at (1.485, -0.458, 0.764); force (-219, -388, 199)
H15: at (-1.218, -3.577, 1.226); force (-197, 48, -179)
H16: at (-1.172, -2.813, 2.781); force (-337, -170, 686)
H17: at (0.237, -3.658, 2.141); force (695, -361, 395)
H18: at (-2.079, -0.710, 1.726); force (-325, 94, 258)
H19: at (-2.120, 0.804, 0.038); force (-1043, 1148, -156)
H20: at (-0.371, -1.815, -1.446); force (-155, -760, 235)
H21: at (1.145, -0.919, -1.375); force (1107, -447, 198)
H22: at (0.135, -0.837, -2.783); force (-6, 132, -1024)
H23: at (-1.296, 2.114, -1.582); force (84, -104, -142)
H24: at (-0.232, 1.396, -2.837); force (-44, -33, -347)
H25: at (1.489, 3.256, 0.928); force (-300, -143, 92)
H26: at (0.435, 1.825, 1.098); force (-116, -1035, 396)
H27: at (-0.268, 3.380, 0.580); force (80, -43, 187)